# Computed electron affinities of radicals (gas phase, 298.15 K, from a machine-learned potential, ±3 kJ/mol)

radical: anion; electron affinity (kJ/mol)
- N[N]c1ccnnc1S(=O)(=O)Nc1ccncc1C(F)F: N[N-]c1ccnnc1S(=O)(=O)Nc1ccncc1C(F)F; 275
- NNc1ccnnc1S(=O)(=O)[N]c1ccncc1C(F)F: NNc1ccnnc1S(=O)(=O)[N-]c1ccncc1C(F)F; 405